## Enthalpies of isomers (calculated, isolated molecules, 298.15 K)

### C4H7F2NO (±1.5 kJ/mol)

{"isomer": "NC(=O)CCC(F)F", "relative_enthalpy_kj_per_mol": 0.0}
{"isomer": "N=C(CO)CC(F)F", "relative_enthalpy_kj_per_mol": 113.6}
{"isomer": "FC(F)CO[C@@H]1CN1", "relative_enthalpy_kj_per_mol": 232.5}
{"isomer": "CC(=O)NCC(F)F", "relative_enthalpy_kj_per_mol": 21.9}

### C7H13NOS (±0.8 kJ/mol)

{"isomer": "CS[C@@H]1CCC(=O)[C@@H](N)C1", "relative_enthalpy_kj_per_mol": 0.0}
{"isomer": "CS[C@@H]1CCC(=O)[C@H](N)C1", "relative_enthalpy_kj_per_mol": 0.5}

### C12H13BrF3N3O (±1.3 kJ/mol)

{"isomer": "C#C[C@@H](CCO)[C@H](CC(F)(F)F)c1nnnc(C)c1Br", "relative_enthalpy_kj_per_mol": 0.0}
{"isomer": "C#C[C@@H](CCO)[C@@H](CC(F)(F)F)c1nnnc(C)c1Br", "relative_enthalpy_kj_per_mol": 2.9}

### C16H22N2O2 (±1.3 kJ/mol)

{"isomer": "CC(C)[C@@]12CCC[C@@H]1[C@H](NC(=O)c1cccnc1)CO2", "relative_enthalpy_kj_per_mol": 4.2}
{"isomer": "CC(C)[C@@]12CCC[C@@H]1[C@@H](NC(=O)c1cccnc1)CO2", "relative_enthalpy_kj_per_mol": 0.0}
{"isomer": "CC(C)[C@@]12CCC[C@H]1[C@@H](NC(=O)c1cccnc1)CO2", "relative_enthalpy_kj_per_mol": 78.9}

### C9H13N3 (±0.9 kJ/mol)

{"isomer": "NC[C@@H]1N[C@H]1c1ccc(N)cc1", "relative_enthalpy_kj_per_mol": 1.0}
{"isomer": "NC[C@@H]1N[C@@H]1c1ccc(N)cc1", "relative_enthalpy_kj_per_mol": 0.0}

### C15H11Cl (±3 kJ/mol)

{"isomer": "Clc1ccc(C2=C[C@@H]2c2ccccc2)cc1", "relative_enthalpy_kj_per_mol": 77.2}
{"isomer": "Clc1ccc(C=C=Cc2ccccc2)cc1", "relative_enthalpy_kj_per_mol": 0.0}